# Computed electron affinities of radicals (isolated molecules, 298.15 K, machine-learned potential, ±2 kJ/mol)

{"radical": "C=C[CH]S(=O)(=O)NCS", "anion": "C=C[CH-]S(=O)(=O)NCS", "electron_affinity_kj_per_mol": 217}
{"radical": "C=CCS(=O)(=O)[N]CS", "anion": "C=CCS(=O)(=O)[N-]CS", "electron_affinity_kj_per_mol": 319}
{"radical": "C=CCS(=O)(=O)NC[S]", "anion": "C=CCS(=O)(=O)NC[S-]", "electron_affinity_kj_per_mol": 281}